Computed tautomeric equilibria (gas phase, 298.15 K, machine-learned potential, ±0.02 eV)

tautomer A: tautomer B; ΔH (A to B) (eV); ΔG (A to B) (eV)
- CC(C)C1CC(C(F)(F)F)C(=O)O1: CC(C)C1CC(C(F)(F)F)=C(O)O1; 0.857; 0.853